Electron affinities of radicals (calculated, isolated molecules, 298.15 K, ±2 kJ/mol):

radical,anion,electron affinity (kJ/mol)
CCC1=N[N]CC1,CCC1=N[N-]CC1,100.1
CC(CC=O)CC[NH],CC(CC=O)CC[NH-],107.5
CCc1ccc([NH])s1,CCc1ccc([NH-])s1,133.5
OC1C[N]COC1,OC1C[N-]COC1,158.4
C#CC1[CH]C(=O)NCC1,C#CC1[CH-]C(=O)NCC1,159.2
C=C[N]C(C=C)B(O)O,C=C[N-]C(C=C)B(O)O,175.3
C[C](N=[N+]=[N-])S(C)(=O)=O,C[C-](N=[N+]=[N-])S(C)(=O)=O,189.2
CC([CH]C=O)CCN,CC([CH-]C=O)CCN,197.9
[O]C1CNCOC1,[O-]C1CNCOC1,208.7
CC(=O)O[CH]S(C)(=O)=O,CC(=O)O[CH-]S(C)(=O)=O,211.3
[CH2]S(=O)(=O)COC(C)=O,[CH2-]S(=O)(=O)COC(C)=O,239.9
[CH2]S(=O)(=O)C(C)N=[N+]=[N-],[CH2-]S(=O)(=O)C(C)N=[N+]=[N-],250.1
[CH2]C(=O)OCS(C)(=O)=O,[CH2-]C(=O)OCS(C)(=O)=O,250.8
C#CC1CC[N]C(=O)C1,C#CC1CC[N-]C(=O)C1,252.6
[C]#CC1CCNC(=O)C1,[C-]#CC1CCNC(=O)C1,313.0